## Conformers, calculated (gas phase, atoms numbered as in the SMILES, hydrogens last, ±0.4 kJ/mol)

### CC(=O)/C(=N/O)c1cnccn1

conformer: shape, energy above the lowest (kJ/mol)
1: C1-C2-C4-N5 -10°; C4-N5-O6-H16 6°; C2-C4-C7-C8 -17°; hydrogen bond O6-H···N12 1.68 Å, 0.0
2: C1-C2-C4-N5 -16°; C4-N5-O6-H16 -179°; C2-C4-C7-C8 119°, 11.6
3: C1-C2-C4-N5 115°; C4-N5-O6-H16 -176°; C2-C4-C7-C8 162°, 24.6

### COC(=O)c1ccc2nc(OC(C)=O)[nH]c2c1

1: C1-O2-C3-O4 0°; O2-C3-C5-C6 0°; N9-C10-O11-C12 180°; C10-O11-C12-C13 180°; hydrogen bond N15-H···O14 2.02 Å, 0.0
2: C1-O2-C3-O4 0°; O2-C3-C5-C6 -180°; N9-C10-O11-C12 -180°; C10-O11-C12-C13 180°; hydrogen bond N15-H···O14 2.02 Å, 0.7
3: C1-O2-C3-O4 1°; O2-C3-C5-C6 -179°; N9-C10-O11-C12 -177°; C10-O11-C12-C13 179°; hydrogen bond N15-H···O14 2.02 Å, 2.7

### NS(=O)(=O)c1ccnc(CCc2nnon2)c1

1: H18-N1-S2-O3 130°; N1-S2-C5-C6 96°; N8-C9-C10-C11 -73°; C9-C10-C11-C12 -58°; C10-C11-C12-N13 -55°, 0.0
2: H18-N1-S2-O3 -133°; N1-S2-C5-C6 -96°; N8-C9-C10-C11 71°; C9-C10-C11-C12 60°; C10-C11-C12-N13 56°, 0.0
3: H18-N1-S2-O3 -130°; N1-S2-C5-C6 92°; N8-C9-C10-C11 68°; C9-C10-C11-C12 62°; C10-C11-C12-N13 59°, 3.0
4: H18-N1-S2-O3 134°; N1-S2-C5-C6 95°; N8-C9-C10-C11 -56°; C9-C10-C11-C12 -178°; C10-C11-C12-N13 66°, 5.3

### C[S@@](=O)[C@@H](N)Cc1ccco1

1: C1-S2-C4-N5 -71°; S2-C4-N5-H16 -43°; S2-C4-C6-C7 49°; C4-C6-C7-C8 -123°, 0.0
2: C1-S2-C4-N5 -57°; S2-C4-N5-H16 78°; S2-C4-C6-C7 -63°; C4-C6-C7-C8 122°, 0.2
3: C1-S2-C4-N5 74°; S2-C4-N5-H16 85°; S2-C4-C6-C7 -62°; C4-C6-C7-C8 98°, 0.4
4: C1-S2-C4-N5 -62°; S2-C4-N5-H16 -172°; S2-C4-C6-C7 167°; C4-C6-C7-C8 106°, 2.6
5: C1-S2-C4-N5 166°; S2-C4-N5-H16 -56°; S2-C4-C6-C7 72°; C4-C6-C7-C8 -130°, 2.7